## Bond lengths and angles, computed (gas phase, atoms numbered as in the SMILES, hydrogens last)

### C=CCC[C@H](CN)c1ccc(C(F)(F)F)cc1

bond	length (Å)
C1=C2	1.332
C2-C3	1.496
C3-C4	1.527
C4-C5	1.530
C5-C6	1.527
C6-N7	1.459
C5-C8	1.510
C8:C9	1.393
C9:C10	1.391
C10:C11	1.388
C11-C12	1.498
C12-F13	1.339
C12-F14	1.336
C12-F15	1.343
C11:C16	1.393
C16:C17	1.387
C17:C8	1.398
C1-H18	1.080
C1-H19	1.082
C2-H20	1.086
C3-H21	1.093
C3-H22	1.093
C4-H23	1.094
C4-H24	1.093
C5-H25	1.093
C6-H26	1.091
C6-H27	1.098
N7-H28	1.011
N7-H29	1.012
C9-H30	1.082
C10-H31	1.080
C16-H32	1.081
C17-H33	1.082

angle	value (degrees)
C1-C2-C3	124.5
C2-C3-C4	112.3
C3-C4-C5	113.0
C4-C5-C6	110.7
C4-C5-C8	112.2
C6-C5-C8	110.7
C5-C6-N7	110.4
C5-C8-C9	120.8
C5-C8-C17	120.8
C9-C8-C17	118.4
C8-C9-C10	121.2
C9-C10-C11	119.6
C10-C11-C12	120.6
C10-C11-C16	120.2

### C=CCC[C@H](Cl)CN

bond	length (Å)
C1=C2	1.332
C2-C3	1.497
C3-C4	1.529
C4-C5	1.516
C5-Cl6	1.807
C5-C7	1.513
C7-N8	1.455
C1-H9	1.082
C1-H10	1.080
C2-H11	1.086
C3-H12	1.092
C3-H13	1.090
C4-H14	1.095
C4-H15	1.091
C5-H16	1.088
C7-H17	1.092
C7-H18	1.097
N8-H19	1.012
N8-H20	1.010

angle	value (degrees)
C1-C2-C3	124.4
C2-C3-C4	112.4
C3-C4-C5	114.2
C4-C5-Cl6	109.6
C4-C5-C7	112.6
Cl6-C5-C7	108.5
C5-C7-N8	110.8